Calculated molecules in contact (isolated molecules, best geometry found, against the relaxed molecules far apart, machine-learned potential, ±0.4 kJ/mol):

{"pair": "CS (methanethiol) with CC(C)=O (acetone)", "binding_energy_kj_per_mol": 17.2}